## Conformers (calculated, gas phase, atoms numbered as in the SMILES, hydrogens last, ±0.1 kcal/mol)

### CO[C@H]1C[C@@H](NO)C[C@](Sc2ccc3ncccc3c2)(C(C)C)C1

conformer,shape,energy above the lowest (kcal/mol)
1,C1-O2-C3-C4 165°; C4-C5-N6-O7 179°; C5-N6-O7-H33 126°; C8-C9-S10-C11 58°; C9-S10-C11-C12 -89°; O2 on C3 equatorial; N6 on C5 equatorial; S10 on C9 equatorial; C21 on C9 axial,0.00
2,C1-O2-C3-C4 163°; C4-C5-N6-O7 -180°; C5-N6-O7-H33 125°; C8-C9-S10-C11 -24°; C9-S10-C11-C12 84°; O2 on C3 equatorial; N6 on C5 equatorial; S10 on C9 equatorial; C21 on C9 axial,1.94
3,C1-O2-C3-C4 62°; C4-C5-N6-O7 -58°; C5-N6-O7-H33 -126°; C8-C9-S10-C11 -173°; C9-S10-C11-C12 -82°,4.80
4,C1-O2-C3-C4 63°; C4-C5-N6-O7 176°; C5-N6-O7-H33 127°; C8-C9-S10-C11 -173°; C9-S10-C11-C12 -81°,5.14
5,C1-O2-C3-C4 70°; C4-C5-N6-O7 -70°; C5-N6-O7-H33 -55°; C8-C9-S10-C11 173°; C9-S10-C11-C12 -74°; O2 on C3 equatorial; N6 on C5 equatorial; S10 on C9 equatorial; C21 on C9 axial,5.63

### CO[C@H]1C[C@@H](NO)C[C@@](Sc2ccc3ncccc3c2)(C(C)C)C1

conformer,shape,energy above the lowest (kcal/mol)
1,C1-O2-C3-C4 161°; C4-C5-N6-O7 -164°; C5-N6-O7-H33 -126°; C8-C9-S10-C11 64°; C9-S10-C11-C12 -82°; O2 on C3 equatorial; N6 on C5 equatorial; S10 on C9 axial; C21 on C9 equatorial,0.00
2,C1-O2-C3-C4 73°; C4-C5-N6-O7 178°; C5-N6-O7-H33 124°; C8-C9-S10-C11 -178°; C9-S10-C11-C12 -91°; O2 on C3 equatorial; N6 on C5 equatorial; S10 on C9 axial; C21 on C9 equatorial,1.11
3,C1-O2-C3-C4 160°; C4-C5-N6-O7 72°; C5-N6-O7-H33 -123°; C8-C9-S10-C11 -149°; C9-S10-C11-C12 122°; O2 on C3 equatorial; N6 on C5 equatorial; S10 on C9 axial; C21 on C9 equatorial,2.00
4,C1-O2-C3-C4 164°; C4-C5-N6-O7 -163°; C5-N6-O7-H33 -127°; C8-C9-S10-C11 59°; C9-S10-C11-C12 -70°; O2 on C3 equatorial; N6 on C5 equatorial; S10 on C9 axial; C21 on C9 equatorial,2.71
5,C1-O2-C3-C4 -65°; C4-C5-N6-O7 71°; C5-N6-O7-H33 -125°; C8-C9-S10-C11 -176°; C9-S10-C11-C12 -92°; O2 on C3 equatorial; N6 on C5 equatorial; S10 on C9 axial; C21 on C9 equatorial,2.91

### CO[C@H]1C[C@H](NOC(F)F)CO[C@@](Cl)(C(C)=O)C1

conformer,shape,energy above the lowest (kcal/mol)
1,C1-O2-C3-C4 67°; C4-C5-N6-O7 70°; C5-N6-O7-C8 -135°; N6-O7-C8-F9 -59°; O12-C13-C15-C16 -20°,0.00
2,C1-O2-C3-C4 159°; C4-C5-N6-O7 76°; C5-N6-O7-C8 -130°; N6-O7-C8-F9 -166°; O12-C13-C15-C16 -8°,1.00
3,C1-O2-C3-C4 162°; C4-C5-N6-O7 -51°; C5-N6-O7-C8 -144°; N6-O7-C8-F9 -75°; O12-C13-C15-C16 -14°,1.55
4,C1-O2-C3-C4 83°; C4-C5-N6-O7 -48°; C5-N6-O7-C8 -145°; N6-O7-C8-F9 -74°; O12-C13-C15-C16 -40°,2.06
5,C1-O2-C3-C4 82°; C4-C5-N6-O7 -50°; C5-N6-O7-C8 -135°; N6-O7-C8-F9 -59°; O12-C13-C15-C16 -36°,2.57

### CO[C@H]1C[C@@H](NOC(F)F)CO[C@@](Cl)(C(C)=O)C1

conformer,shape,energy above the lowest (kcal/mol)
1,C1-O2-C3-C4 79°; C4-C5-N6-O7 -177°; C5-N6-O7-C8 112°; N6-O7-C8-F9 170°; O12-C13-C15-C16 -22°; hydrogen bond N6-H···O2 2.27 Å,0.00
2,C1-O2-C3-C4 70°; C4-C5-N6-O7 -171°; C5-N6-O7-C8 113°; N6-O7-C8-F9 171°; O12-C13-C15-C16 174°,3.15
3,C1-O2-C3-C4 160°; C4-C5-N6-O7 174°; C5-N6-O7-C8 114°; N6-O7-C8-F9 170°; O12-C13-C15-C16 -11°,3.75
4,C1-O2-C3-C4 158°; C4-C5-N6-O7 -78°; C5-N6-O7-C8 132°; N6-O7-C8-F9 162°; O12-C13-C15-C16 -12°,5.12